## Calculated geometry and vibrations (isolated molecules, Å, at the energy minimum)

### CS(=O)(=O)CC(=O)/C=C/CF, C6H9FO3S

Vibrational wavenumbers, cm⁻¹: 30, 52, 75, 129, 149, 164, 184, 211, 231, 265, 319, 366, 447, 476, 498, 520, 603, 664, 714, 775, 829, 890, 920, 963, 980, 992, 999, 1046, 1112, 1140, 1188, 1239, 1278, 1279, 1310, 1329, 1360, 1379, 1426, 1449, 1457, 1462, 1498, 1699, 1726, 3046, 3067, 3086, 3091, 3155, 3173, 3184, 3186, 3205
Zero-point energy: 395 kJ/mol
Entropy at 298.15 K (vibrations below 60 cm^-1 counted as 60): 457.5 J/(mol K)
Rotational constants (GHz): 1.774, 0.512, 0.445

20
CS(=O)(=O)CC(=O)/C=C/CF
O 1.173 1.786 -2.487
H 1.727 -0.636 3.567
H 0.434 0.573 3.616
F -0.135 -1.343 3.806
C -1.352 1.176 -2.365
H 1.272 0.277 1.252
S 0.212 1.272 -1.559
H -2.073 0.701 -1.706
H 0.720 -0.921 -2.220
C 0.653 -0.431 -1.251
C -0.216 -1.210 1.068
C 0.711 -0.413 3.239
H -1.241 0.621 -3.291
C 0.626 -0.433 1.754
O 0.029 1.913 -0.288
H -0.897 -1.877 1.577
H 1.644 -0.365 -0.805
H -1.630 2.208 -2.566
C -0.361 -1.172 -0.395
O -1.294 -1.724 -0.946

### CS(=O)(=O)CC(=O)/C=C\CO, C6H10O4S

Vibrational wavenumbers, cm⁻¹: 35, 38, 67, 133, 140, 182, 198, 216, 268, 273, 346, 382, 412, 456, 490, 504, 574, 634, 717, 734, 768, 829, 871, 928, 931, 979, 988, 1007, 1055, 1085, 1092, 1189, 1218, 1222, 1258, 1268, 1359, 1383, 1385, 1437, 1445, 1455, 1459, 1463, 1510, 1659, 1721, 3025, 3066, 3081, 3120, 3156, 3168, 3172, 3183, 3195, 3768
Zero-point energy: 429 kJ/mol
Entropy at 298.15 K (vibrations below 60 cm^-1 counted as 60): 456.4 J/(mol K)
Rotational constants (GHz): 2.328, 0.488, 0.461

21
CS(=O)(=O)CC(=O)/C=C\CO
C -0.064 0.059 0.499
O -1.562 -1.070 -1.825
H 3.586 -0.979 1.978
H -0.566 1.576 -1.887
C -1.578 0.139 0.478
C -1.650 1.527 -1.945
C 0.531 -1.284 0.552
O 0.584 1.093 0.455
H 2.560 0.838 0.137
H -0.102 -2.097 0.222
O -3.641 0.083 -1.101
C 1.773 -1.529 0.997
H -1.978 1.468 -2.980
H -2.112 2.373 -1.446
C 2.746 -0.488 1.494
O 3.287 0.284 0.441
H 2.254 0.151 2.232
H -1.914 1.079 0.907
S -2.214 0.038 -1.190
H 2.106 -2.559 0.997
H -2.050 -0.702 0.984

### CS(=O)(=O)CC(=O)/C=C/CS, C6H10O3S2

Vibrational wavenumbers, cm⁻¹: 30, 33, 55, 92, 141, 161, 180, 194, 226, 263, 275, 335, 350, 400, 450, 496, 513, 542, 637, 708, 742, 795, 800, 851, 897, 921, 981, 989, 992, 1021, 1093, 1118, 1185, 1194, 1234, 1262, 1305, 1326, 1334, 1359, 1381, 1451, 1459, 1464, 1481, 1683, 1720, 2702, 3064, 3065, 3090, 3124, 3158, 3172, 3175, 3183, 3185
Zero-point energy: 413 kJ/mol
Entropy at 298.15 K (vibrations below 60 cm^-1 counted as 60): 476.7 J/(mol K)
Rotational constants (GHz): 1.294, 0.465, 0.383

21
CS(=O)(=O)CC(=O)/C=C/CS
O 0.155 1.940 -1.510
O 0.878 -0.084 1.590
H -2.371 -0.780 2.184
H -3.668 -0.725 -0.257
H -2.127 0.932 -1.035
C -1.315 0.232 -0.877
H -0.742 -1.687 -0.204
H 1.683 2.408 0.507
H 2.887 1.875 1.722
H 1.069 -1.151 -1.103
C 0.016 0.780 -1.164
O 3.083 -0.801 0.700
C -2.910 -1.468 -0.019
S 1.948 0.069 0.647
C 2.513 1.737 0.710
S -2.962 -1.899 1.748
C -1.553 -0.997 -0.400
H 3.311 1.867 -0.014
C 1.251 -0.084 -0.993
H -3.159 -2.396 -0.533
H 2.015 0.232 -1.700

### CS(=O)(=O)CC(=O)/C=C\CS, C6H10O3S2

Vibrational wavenumbers, cm⁻¹: 35, 47, 70, 81, 150, 187, 205, 208, 246, 276, 332, 346, 377, 408, 452, 470, 505, 628, 657, 711, 745, 770, 814, 827, 883, 929, 981, 985, 991, 1019, 1069, 1080, 1186, 1192, 1206, 1255, 1264, 1278, 1357, 1378, 1442, 1446, 1457, 1466, 1490, 1667, 1734, 2686, 3064, 3083, 3085, 3154, 3160, 3171, 3176, 3182, 3186
Zero-point energy: 414 kJ/mol
Entropy at 298.15 K (vibrations below 60 cm^-1 counted as 60): 468.5 J/(mol K)
Rotational constants (GHz): 1.341, 0.531, 0.461

21
CS(=O)(=O)CC(=O)/C=C\CS
S -2.727 -0.193 -1.954
C -2.139 -1.482 -0.808
H -2.121 -1.110 0.209
H -0.056 3.177 1.299
H 2.508 -0.266 -0.116
H -0.479 1.499 1.770
C -0.809 -1.968 -1.265
C 0.372 -1.722 -0.677
O -0.249 -0.949 1.492
H -1.692 0.636 -1.756
C 0.329 2.197 1.574
H 2.166 0.019 1.615
C 1.741 -0.017 0.615
H 1.001 2.275 2.424
O 0.344 1.540 -0.940
O 2.435 2.431 0.063
C 0.533 -0.939 0.561
S 1.244 1.645 0.174
H -0.803 -2.479 -2.220
H 1.282 -2.014 -1.185
H -2.880 -2.277 -0.877